## Calculated tautomers (isolated molecules, 298.15 K, ±0.3 kcal/mol)

tautomer A: tautomer B, ΔH (A to B) (kcal/mol), ΔG (A to B) (kcal/mol)
C=CNC(=O)NBr: C=CN=C(O)NBr, 18.5, 18.4
C=CNC(=O)NBr: CC=NC(O)=NBr, 10.7, 10.5
C=CNC(=O)NBr: C=CNC(O)=NBr, 7.9, 7.8
C=CNC(=O)NBr: CC=NC(=O)NBr, 1.5, 1.0
C=CNC(=O)NC#N: CC=NC(O)=NC#N, 10.4, 10.8
C=CNC(=O)NC#N: C=CNC(O)=NC#N, 6.2, 6.9
C=CNC(=O)NC#N: CC=NC(=O)NC#N, 2.7, 2.6
C=CNC(=O)NC#N: C=CN=C(O)NC#N, 19.2, 19.1